Relaxed molecules, computed positions (Å). Atoms in the order of the SMILES, hydrogens last

25
C11H8ClF3O2
O 0.18 -2.68 0.53
C -0.53 -1.84 0.05
C -0.25 -0.40 -0.05
C 0.92 0.07 0.43
C 1.37 1.46 0.42
C 2.64 1.75 0.93
C 3.13 3.05 0.95
C 2.33 4.07 0.46
Cl 2.93 5.70 0.48
C 1.07 3.82 -0.05
C 0.59 2.52 -0.07
O -1.74 -2.12 -0.50
C -2.08 -3.49 -0.44
C -3.45 -3.63 -1.07
F -3.45 -3.24 -2.34
F -4.37 -2.92 -0.43
F -3.82 -4.91 -1.03
H -1.00 0.23 -0.50
H 1.60 -0.65 0.86
H 3.25 0.94 1.31
H 4.11 3.27 1.34
H 0.47 4.63 -0.43
H -0.40 2.33 -0.46
H -1.37 -4.10 -0.99
H -2.13 -3.84 0.59

Bonds of each atom but hydrogen, with their lengths:
O1: C2 1.20
C2: O1 1.20, C3 1.47, O12 1.36
C3: C2 1.47, C4 1.35, H18 1.08
C4: C3 1.35, C5 1.46, H19 1.08
C5: C4 1.46, C6 1.40, C11 1.40
C6: C5 1.40, C7 1.39, H20 1.08
C7: C6 1.39, C8 1.39, H21 1.08
C8: C7 1.39, Cl9 1.74, C10 1.38
Cl9: C8 1.74
C10: C8 1.38, C11 1.39, H22 1.08
C11: C5 1.40, C10 1.39, H23 1.08
O12: C2 1.36, C13 1.41
C13: O12 1.41, C14 1.51, H24 1.09, H25 1.09
C14: C13 1.51, F15 1.33, F16 1.33, F17 1.33
F15: C14 1.33
F16: C14 1.33
F17: C14 1.33

Double bonds: O1=C2, C3=C4
Aromatic bonds: C5:C6, C5:C11, C6:C7, C7:C8, C8:C10, C10:C11

SMILES: O=C(/C=C/c1ccc(Cl)cc1)OCC(F)(F)F


12
CH6N2O2S
N -1.75 -0.42 0.27
C -0.44 -0.69 0.80
S 0.83 0.45 0.28
N 0.85 0.24 -1.36
O 2.08 0.00 0.82
O 0.35 1.78 0.51
H -1.74 -0.49 -0.74
H -2.04 0.52 0.52
H -0.10 -1.68 0.51
H -0.44 -0.62 1.89
H 1.71 -0.20 -1.66
H 0.68 1.11 -1.83

Bonds of each atom but hydrogen, with their lengths:
N1: C2 1.44, H7 1.01, H8 1.01
C2: N1 1.44, S3 1.78, H9 1.09, H10 1.09
S3: C2 1.78, N4 1.65, O5 1.43, O6 1.43
N4: S3 1.65, H11 1.01, H12 1.00
O5: S3 1.43
O6: S3 1.43

Double bonds: S3=O5, S3=O6

SMILES: NCS(N)(=O)=O


24
C8H13O2P
C 3.76 1.88 0.68
C 2.78 1.37 1.42
C 1.68 0.58 0.80
O 1.64 0.44 -0.42
C 0.67 0.05 1.74
C -0.37 -0.77 1.49
C -0.85 -1.43 0.25
O 0.08 -1.69 -0.76
P -2.39 -0.47 -0.30
C -1.58 0.96 -1.11
C -2.78 -1.48 -1.78
H 3.76 1.73 -0.39
H 4.56 2.45 1.12
H 2.76 1.50 2.50
H 0.79 0.39 2.76
H -1.01 -0.97 2.34
H -1.26 -2.40 0.54
H 0.66 -0.91 -0.84
H -2.34 1.53 -1.64
H -1.13 1.61 -0.36
H -0.81 0.64 -1.82
H -3.53 -0.95 -2.37
H -1.89 -1.65 -2.38
H -3.20 -2.43 -1.48

Bonds of each atom but hydrogen, with their lengths:
C1: C2 1.33, H12 1.08, H13 1.08
C2: C1 1.33, C3 1.49, H14 1.09
C3: C2 1.49, O4 1.23, C5 1.48
O4: C3 1.23
C5: C3 1.48, C6 1.35, H15 1.08
C6: C5 1.35, C7 1.48, H16 1.08
C7: C6 1.48, O8 1.40, P9 1.90, H17 1.09
O8: C7 1.40, H18 0.98
P9: C7 1.90, C10 1.83, C11 1.83
C10: P9 1.83, H19 1.09, H20 1.09, H21 1.10
C11: P9 1.83, H22 1.09, H23 1.09, H24 1.08

Double bonds: C1=C2, C3=O4, C5=C6

SMILES: C=CC(=O)/C=C\[C@H](O)P(C)C


32
C13H18Si
C -1.42 -4.01 1.69
C -0.86 -2.66 1.36
C 0.00 -2.48 0.28
C 0.55 -1.24 -0.01
C 0.24 -0.12 0.77
C 0.75 1.27 0.43
C 2.20 1.24 0.02
C 2.64 1.54 -1.20
C 1.74 1.91 -2.34
C 0.28 1.55 -2.05
C -0.11 1.99 -0.63
Si -1.97 1.84 -0.39
C -0.62 -0.30 1.86
C -1.16 -1.55 2.15
H -1.65 -4.57 0.78
H -0.71 -4.60 2.26
H -2.34 -3.93 2.27
H 0.26 -3.33 -0.34
H 1.24 -1.13 -0.84
H 0.68 1.85 1.35
H 2.91 0.94 0.79
H 3.70 1.51 -1.40
H 2.07 1.41 -3.25
H 1.82 2.98 -2.54
H 0.15 0.47 -2.13
H -0.37 2.01 -2.79
H 0.12 3.06 -0.55
H -2.62 2.80 -1.31
H -2.36 2.18 1.00
H -2.45 0.48 -0.71
H -0.87 0.55 2.48
H -1.83 -1.66 2.99

Bonds of each atom but hydrogen, with their lengths:
C1: C2 1.50, H15 1.09, H16 1.08, H17 1.09
C2: C1 1.50, C3 1.39, C14 1.40
C3: C2 1.39, C4 1.39, H18 1.08
C4: C3 1.39, C5 1.40, H19 1.08
C5: C4 1.40, C6 1.52, C13 1.40
C6: C5 1.52, C7 1.51, C11 1.54, H20 1.09
C7: C6 1.51, C8 1.33, H21 1.09
C8: C7 1.33, C9 1.50, H22 1.08
C9: C8 1.50, C10 1.53, H23 1.09, H24 1.09
C10: C9 1.53, C11 1.54, H25 1.09, H26 1.09
C11: C6 1.54, C10 1.54, Si12 1.88, H27 1.10
Si12: C11 1.88, H28 1.48, H29 1.48, H30 1.48
C13: C5 1.40, C14 1.39, H31 1.08
C14: C2 1.40, C13 1.39, H32 1.08

Double bond: C7=C8
Aromatic bonds: C2:C3, C2:C14, C3:C4, C4:C5, C5:C13, C13:C14

SMILES: Cc1ccc([C@H]2C=CCC[C@H]2[SiH3])cc1


22
C10H9FO2
O -1.74 3.16 2.20
C -1.21 3.63 1.22
C -0.90 2.85 -0.03
C -0.75 1.36 0.16
O -1.72 0.77 0.91
C 0.23 0.67 -0.43
C 0.50 -0.76 -0.40
C 1.65 -1.22 -1.05
C 2.00 -2.57 -1.07
C 1.17 -3.46 -0.42
F 1.49 -4.77 -0.43
C 0.02 -3.06 0.24
C -0.31 -1.71 0.24
H -0.96 4.70 1.19
H -0.01 3.26 -0.50
H -1.74 3.06 -0.71
H -2.03 1.41 1.56
H 0.91 1.26 -1.03
H 2.29 -0.51 -1.56
H 2.89 -2.92 -1.57
H -0.60 -3.79 0.73
H -1.20 -1.38 0.75

Bonds of each atom but hydrogen, with their lengths:
O1: C2 1.21
C2: O1 1.21, C3 1.51, H14 1.10
C3: C2 1.51, C4 1.51, H15 1.09, H16 1.10
C4: C3 1.51, O5 1.36, C6 1.34
O5: C4 1.36, H17 0.96
C6: C4 1.34, C7 1.46, H18 1.08
C7: C6 1.46, C8 1.40, C13 1.40
C8: C7 1.40, C9 1.39, H19 1.08
C9: C8 1.39, C10 1.38, H20 1.08
C10: C9 1.38, F11 1.35, C12 1.38
F11: C10 1.35
C12: C10 1.38, C13 1.39, H21 1.08
C13: C7 1.40, C12 1.39, H22 1.08

Double bonds: O1=C2, C4=C6
Aromatic bonds: C7:C8, C7:C13, C8:C9, C9:C10, C10:C12, C12:C13

SMILES: O=CC/C(O)=C/c1ccc(F)cc1


27
C11H11NO4
O 2.38 -1.13 -0.36
C 1.28 -1.51 -0.68
C 0.78 -2.92 -0.45
O 1.43 -3.55 0.61
C -0.71 -2.72 -0.28
C -1.03 -1.66 -1.34
C 0.15 -0.67 -1.29
C -0.04 0.57 -0.45
C -1.06 0.68 0.50
C -1.18 1.82 1.29
C -0.26 2.85 1.11
N -0.38 4.05 1.94
O 0.43 4.95 1.76
O -1.29 4.09 2.76
C 0.76 2.77 0.19
C 0.87 1.63 -0.59
H 0.95 -3.47 -1.39
H 2.28 -3.10 0.72
H -0.90 -2.34 0.73
H -1.29 -3.63 -0.41
H -1.99 -1.17 -1.20
H -1.05 -2.13 -2.33
H 0.46 -0.35 -2.29
H -1.77 -0.12 0.64
H -1.96 1.92 2.03
H 1.46 3.59 0.08
H 1.67 1.54 -1.31

Bonds of each atom but hydrogen, with their lengths:
O1: C2 1.21
C2: O1 1.21, C3 1.51, C7 1.53
C3: C2 1.51, O4 1.39, C5 1.51, H17 1.10
O4: C3 1.39, H18 0.97
C5: C3 1.51, C6 1.53, H19 1.10, H20 1.09
C6: C5 1.53, C7 1.54, H21 1.09, H22 1.10
C7: C2 1.53, C6 1.54, C8 1.51, H23 1.09
C8: C7 1.51, C9 1.40, C16 1.40
C9: C8 1.40, C10 1.39, H24 1.08
C10: C9 1.39, C11 1.39, H25 1.08
C11: C10 1.39, N12 1.46, C15 1.38
N12: C11 1.46, O13 1.22, O14 1.23
O13: N12 1.22
O14: N12 1.23
C15: C11 1.38, C16 1.39, H26 1.08
C16: C8 1.40, C15 1.39, H27 1.08

Double bonds: O1=C2, N12=O13
Aromatic bonds: C8:C9, C8:C16, C9:C10, C10:C11, C11:C15, C15:C16

SMILES: O=C1[C@@H](O)CC[C@H]1c1ccc([N+](=O)[O-])cc1